Computed bond dissociation enthalpies (isolated molecules, 298.15 K, machine-learned potential, ±2 kJ/mol):

**CSc1ccc2cccc(Br)c2c1**

| bond | radicals formed | bond dissociation enthalpy (kJ/mol) |
| --- | --- | --- |
| C-S | [CH3] + [S]c1ccc2cccc(Br)c2c1 | 285.4 |
| C-S | C[S] + Brc1cccc2cc[c]cc12 | 367.3 |
| C-Br | CSc1ccc2ccc[c]c2c1 + [Br] | 346.3 |
| C-H | [CH2]Sc1ccc2cccc(Br)c2c1 + [H] | 395.7 |
| C-H | CSc1[c]cc2cccc(Br)c2c1 + [H] | 475.2 |
| C-H | CSc1c[c]c2cccc(Br)c2c1 + [H] | 473.5 |
| C-H | CSc1ccc2[c]ccc(Br)c2c1 + [H] | 475.2 |
| C-H | CSc1ccc2c[c]cc(Br)c2c1 + [H] | 473.4 |
| C-H | CSc1ccc2cc[c]c(Br)c2c1 + [H] | 475.8 |
| C-H | CSc1[c]c2c(Br)cccc2cc1 + [H] | 471.8 |

**CSCCC(C)S(C)(=O)=O**

| bond | radicals formed | bond dissociation enthalpy (kJ/mol) |
| --- | --- | --- |
| C-S | [CH3] + CC(CC[S])S(C)(=O)=O | 309.3 |
| C-S | C[S] + [CH2]CC(C)S(C)(=O)=O | 309.6 |
| C-C | [CH2]SC + [CH2]C(C)S(C)(=O)=O | 341.5 |
| C-C | [CH2]CSC + C[CH]S(C)(=O)=O | 374.8 |
| C-C | CSCC[CH]S(C)(=O)=O + [CH3] | 378.9 |
| C-S | C[CH]CCSC + C[S](=O)=O | 302.5 |
| C-S | CSCCC(C)[S](=O)=O + [CH3] | 297.9 |
| C-H | [CH2]SCCC(C)S(C)(=O)=O + [H] | 392.7 |
| C-H | CS[CH]CC(C)S(C)(=O)=O + [H] | 388.1 |
| C-H | CSC[CH]C(C)S(C)(=O)=O + [H] | 407.0 |
| C-H | CSCC[C](C)S(C)(=O)=O + [H] | 403.8 |
| C-H | [CH2]C(CCSC)S(C)(=O)=O + [H] | 420.5 |
| C-H | [CH2]S(=O)(=O)C(C)CCSC + [H] | 438.1 |

**O=C(OCc1ccccc1)c1ccccc1**

| bond | radicals formed | bond dissociation enthalpy (kJ/mol) |
| --- | --- | --- |
| C-O | O=[C]c1ccccc1 + [O]Cc1ccccc1 | 419.8 |
| C-O | [O]C(=O)c1ccccc1 + [CH2]c1ccccc1 | 320.0 |
| C-C | [CH2]OC(=O)c1ccccc1 + [c]1ccccc1 | 425.1 |
| C-C | O=[C]OCc1ccccc1 + [c]1ccccc1 | 449.1 |
| C-H | O=C(O[CH]c1ccccc1)c1ccccc1 + [H] | 359.7 |
| C-H | O=C(OCc1[c]cccc1)c1ccccc1 + [H] | 471.6 |
| C-H | O=C(OCc1c[c]ccc1)c1ccccc1 + [H] | 471.4 |
| C-H | O=C(OCc1cc[c]cc1)c1ccccc1 + [H] | 471.7 |
| C-H | O=C(OCc1ccccc1)c1[c]cccc1 + [H] | 475.4 |
| C-H | O=C(OCc1ccccc1)c1c[c]ccc1 + [H] | 472.2 |
| C-H | O=C(OCc1ccccc1)c1cc[c]cc1 + [H] | 471.7 |

**O=C1OCC1C(F)(F)F**

| bond | radicals formed | bond dissociation enthalpy (kJ/mol) |
| --- | --- | --- |
| C-C | O=C1[CH]CO1 + F[C](F)F | 400.5 |
| C-F | O=C1OCC1[C](F)F + [F] | 526.6 |
| C-H | O=C1O[CH]C1C(F)(F)F + [H] | 428.6 |
| C-H | O=C1OC[C]1C(F)(F)F + [H] | 431.8 |

**c1cc(C2COCO2)ccn1**

| bond | radicals formed | bond dissociation enthalpy (kJ/mol) |
| --- | --- | --- |
| C-C | [c]1ccncc1 + [CH]1COCO1 | 414.0 |
| C-H | [c]1cc(C2COCO2)ccn1 + [H] | 449.5 |
| C-H | [c]1cnccc1C1COCO1 + [H] | 473.1 |
| C-H | c1cc([C]2COCO2)ccn1 + [H] | 344.2 |
| C-H | [CH]1OCOC1c1ccncc1 + [H] | 402.5 |
| C-H | [CH]1OCC(c2ccncc2)O1 + [H] | 392.4 |

**COc1ccc(C2CCC=C2F)cc1**

| bond | radicals formed | bond dissociation enthalpy (kJ/mol) |
| --- | --- | --- |
| C-O | [CH3] + [O]c1ccc(C2CCC=C2F)cc1 | 267.8 |
| C-O | C[O] + FC1=CCCC1c1cc[c]cc1 | 426.0 |
| C-C | COc1cc[c]cc1 + FC1=CCC[CH]1 | 370.3 |
| C-F | COc1ccc(C2[C]=CCC2)cc1 + [F] | 534.7 |
| C-H | [CH2]Oc1ccc(C2CCC=C2F)cc1 + [H] | 408.1 |
| C-H | COc1[c]cc(C2CCC=C2F)cc1 + [H] | 470.4 |
| C-H | COc1c[c]c(C2CCC=C2F)cc1 + [H] | 470.6 |
| C-H | COc1ccc([C]2CCC=C2F)cc1 + [H] | 320.0 |
| C-H | COc1ccc(C2[CH]CC=C2F)cc1 + [H] | 407.1 |
| C-H | COc1ccc(C2C[CH]C=C2F)cc1 + [H] | 359.6 |
| C-H | COc1ccc(C2CC[C]=C2F)cc1 + [H] | 486.3 |

**CSc1nc2ccc(C(=O)O)cc2[nH]1**

| bond | radicals formed | bond dissociation enthalpy (kJ/mol) |
| --- | --- | --- |
| C-S | [CH3] + O=C(O)c1ccc2nc([S])[nH]c2c1 | 289.7 |
| C-S | C[S] + O=C(O)c1ccc2n[c][nH]c2c1 | 388.2 |
| C-C | CSc1nc2cc[c]cc2[nH]1 + O=[C]O | 453.9 |
| C-O | CSc1nc2ccc([C]=O)cc2[nH]1 + [OH] | 457.5 |
| C-H | [CH2]Sc1nc2ccc(C(=O)O)cc2[nH]1 + [H] | 402.5 |
| C-H | CSc1nc2[c]cc(C(=O)O)cc2[nH]1 + [H] | 480.7 |
| C-H | CSc1nc2c[c]c(C(=O)O)cc2[nH]1 + [H] | 477.6 |
| O-H | CSc1nc2ccc(C([O])=O)cc2[nH]1 + [H] | 456.5 |
| C-H | CSc1nc2ccc(C(=O)O)[c]c2[nH]1 + [H] | 480.4 |
| N-H | CSC1=Nc2ccc(C(=O)O)cc2[N]1 + [H] | 395.5 |

**Cc1ncccc1C(N)=O**

| bond | radicals formed | bond dissociation enthalpy (kJ/mol) |
| --- | --- | --- |
| C-C | [CH3] + NC(=O)c1[c]nccc1 | 399.4 |
| C-C | Cc1[c]cccn1 + N[C]=O | 412.0 |
| C-N | Cc1ncccc1[C]=O + [NH2] | 405.1 |
| C-H | [CH2]c1ncccc1C(N)=O + [H] | 381.5 |
| C-H | Cc1n[c]ccc1C(N)=O + [H] | 448.0 |
| C-H | Cc1nc[c]cc1C(N)=O + [H] | 475.3 |
| C-H | Cc1ncc[c]c1C(N)=O + [H] | 462.2 |
| N-H | Cc1ncccc1C([NH])=O + [H] | 462.1 |